Geometry (computed, gas phase, Å, at the energy minimum):

36
C12H21NO2
C 0.643 0.974 -0.863
H -2.073 1.586 -1.143
H 0.580 -3.056 0.107
H -0.668 -0.867 2.979
C -0.510 -3.071 0.038
H -0.791 -3.085 -1.017
H 0.929 1.514 1.944
C -1.481 0.215 1.319
H -2.502 -0.094 1.548
C 0.846 0.465 2.243
C 1.365 -0.442 1.130
H 3.654 2.452 -1.085
C -0.968 -0.685 0.195
H 2.399 -0.198 0.881
O -1.103 -2.004 0.746
H 2.239 2.918 -0.203
H 0.863 -1.118 -0.846
H 0.120 0.253 -2.805
C 0.502 -0.372 -0.133
H 1.366 -1.471 1.497
C -1.852 -0.563 -1.046
C -0.237 1.021 -2.115
H -1.528 1.247 0.965
H -0.991 0.825 3.326
C -1.696 0.772 -1.766
H 0.352 1.793 -0.200
N 2.688 2.305 -0.856
C 2.091 1.160 -1.282
H -0.118 1.984 -2.615
H -1.587 -1.357 -1.748
C -0.608 0.141 2.568
H -0.875 -3.982 0.504
O 2.672 0.351 -1.980
H -2.888 -0.732 -0.745
H -2.300 0.771 -2.674
H 1.467 0.349 3.132

Structure: CO[C@@]12CCCC[C@@H]1[C@@H](C(N)=O)CCC2

36
C12H21NO2
C -1.207 2.032 -0.570
C 1.708 1.698 0.716
C -0.313 -1.547 -1.767
H 1.746 -3.677 1.147
H 2.830 -0.127 0.493
H 1.933 -2.987 -0.471
H -1.663 1.634 1.445
H -0.211 -2.577 -1.418
H -0.632 -0.333 1.890
H 2.816 -2.290 0.903
C -1.672 -1.002 -1.344
N -2.529 2.330 -0.702
C 1.875 -2.750 0.594
H 1.920 -0.016 1.997
H 1.714 1.944 -0.345
C -0.626 -0.099 0.821
H 2.543 2.228 1.177
C 0.812 -0.696 -1.189
H -1.758 -1.893 0.598
H 0.747 0.317 -1.587
H -3.201 2.060 -0.011
C 1.882 0.200 0.925
C -0.819 1.438 0.776
H 0.437 1.981 2.417
C 0.403 2.171 1.340
H -2.847 2.673 -1.590
C 0.738 -0.624 0.335
C -1.773 -0.888 0.176
H -2.469 -1.654 -1.707
H -0.239 -1.565 -2.856
H 0.279 3.246 1.206
H 1.787 -1.088 -1.485
H -1.825 -0.030 -1.817
O 0.759 -1.949 0.904
H -2.730 -0.441 0.462
O -0.416 2.280 -1.465

Structure: CO[C@@]12CCCC[C@@H]1[C@H](C(N)=O)CCC2

36
C12H21NO2
H -0.621 -2.769 0.696
C 1.945 -1.186 -1.003
H -0.205 -2.021 2.672
H 1.896 0.545 0.278
H -2.317 2.902 -0.084
O -0.084 -0.226 1.618
C -0.620 -0.635 0.350
N 2.976 2.069 -1.370
H 1.735 -1.986 0.984
C 2.048 1.162 -1.777
C 1.502 0.248 -0.697
H 3.353 2.705 -2.048
H 3.035 -1.247 -0.991
H -0.394 0.077 -1.647
H -1.571 -0.910 2.908
C -0.490 1.785 -0.358
H -0.575 -2.293 -0.987
C -2.012 1.885 -0.337
H -0.089 2.093 0.611
H 0.013 -0.529 3.599
C -2.617 0.890 0.647
H -3.707 0.934 0.611
H -2.316 1.155 1.663
C 1.342 -2.178 -0.017
C -2.145 -0.524 0.333
H 1.620 -1.428 -2.018
H 3.208 2.180 -0.403
H -2.398 1.678 -1.339
H 1.632 -3.194 -0.288
C -0.175 -2.054 0.002
C -0.492 -0.969 2.743
H -0.086 2.462 -1.113
C -0.025 0.361 -0.655
H -2.580 -1.249 1.023
O 1.698 1.077 -2.940
H -2.483 -0.810 -0.667

Structure: CO[C@@]12CCCC[C@H]1[C@H](C(N)=O)CCC2

53
C21H30OS
C -3.952 0.391 -0.996
C 0.678 0.248 3.886
C -1.963 2.364 -1.888
H -2.007 2.772 -0.873
H 4.295 -0.721 2.274
H 4.832 -1.773 3.577
H 0.485 3.339 -1.066
C -0.274 0.641 -1.189
H -1.886 0.055 1.690
H -1.272 1.140 3.838
C -0.439 -1.582 0.166
H -0.306 1.062 -0.177
H -1.204 0.546 -3.834
H 2.763 -1.517 4.779
H -2.400 -1.778 -2.253
C 1.589 -0.603 3.257
C -1.690 0.862 -1.759
H -4.257 -0.153 -1.892
O -2.563 0.305 -0.761
C 0.159 -0.830 -1.036
C 2.921 -0.845 3.929
C 2.219 -2.149 1.358
H 1.686 -3.001 0.934
H -1.523 -1.581 0.091
H 0.886 0.993 -2.978
C -0.028 -0.975 1.485
C -1.722 -1.352 -2.992
C -0.920 -0.130 2.141
H -2.943 2.518 -2.343
H 0.962 0.724 4.816
C -0.903 3.117 -2.684
H 2.671 -1.626 0.510
H -4.298 1.423 -1.074
C 0.471 2.903 -2.069
H 1.749 1.271 -1.481
H -4.431 -0.069 -0.135
C -0.573 0.483 3.339
H -2.908 0.383 -3.464
H 2.931 -3.344 3.002
H -1.916 -1.836 -3.948
C 0.786 1.417 -1.976
C 3.335 -2.639 2.270
H -1.154 4.178 -2.706
H 1.243 -0.814 -0.899
H -0.898 2.776 -3.722
H -0.106 -2.617 0.100
C 1.240 -1.224 2.050
C 3.958 -1.462 3.004
C -1.904 0.152 -3.097
H 1.238 3.415 -2.652
S -0.017 -1.775 -2.578
H 3.284 0.096 4.346
H 4.079 -3.176 1.682

Structure: CO[C@@]12CCCC[C@@H]1[C@@H](Cc1cccc3c1CCCC3)SCC2

53
C21H30OS
C -2.993 0.452 3.391
O -2.598 0.660 0.007
C 0.391 2.706 0.685
H -0.967 -1.663 0.331
H 4.909 -0.500 -2.252
H 0.286 3.112 1.692
C 2.455 -3.729 0.248
H 3.123 0.848 -1.813
H -0.645 1.309 2.576
C 0.147 -0.046 1.174
H -2.504 -0.965 1.841
H 2.685 -4.545 0.918
H 4.627 -2.782 -3.004
C 1.037 -1.846 -0.350
H -3.022 2.075 -1.465
C -0.158 -1.001 0.014
H -0.803 2.006 -0.934
H 1.295 -0.954 -3.426
H -1.460 3.428 -0.124
H -1.379 -0.972 3.197
H 4.570 -0.433 -3.968
C -1.060 0.642 1.813
C 4.131 -0.667 -2.998
H 0.628 -0.630 1.962
H -3.823 0.501 -1.576
C 2.933 -2.452 -1.735
H 0.849 0.178 -2.158
H -2.459 0.996 4.176
H -4.371 1.684 -0.379
C -0.965 2.468 0.042
C 1.834 -1.616 -1.476
H 2.786 0.963 -3.528
C -2.851 2.352 1.737
H -3.426 3.034 1.107
C -3.778 1.443 2.537
H 3.143 -2.380 -3.850
C 3.740 -2.149 -2.963
H -0.536 -0.444 -0.837
C -1.877 1.545 0.873
H 0.740 -3.100 1.363
S 1.409 1.206 0.711
H -4.415 0.888 1.845
H -2.263 2.981 2.412
C -1.982 -0.327 2.553
C 1.623 -0.514 -2.479
C 2.929 0.259 -2.708
H -4.436 2.045 3.166
C 1.363 -2.911 0.498
C 3.245 -3.495 -0.873
H 4.099 -4.126 -1.082
C -3.495 1.276 -0.889
H 0.967 3.424 0.103
H -3.677 -0.235 3.891

Structure: CO[C@@]12CCCC[C@H]1[C@@H](Cc1cccc3c1CCCC3)SCC2

41
C14H24O2S
H 0.450 2.247 2.028
H 1.043 1.195 3.297
O 0.076 -1.902 0.781
H -3.705 -1.754 -1.142
H -1.372 1.118 3.227
H 1.742 -0.226 -0.637
C 1.478 0.471 1.337
H 1.735 -0.495 1.771
H 1.610 3.284 -1.581
H -2.029 -1.173 0.934
C 0.918 0.231 -0.077
C -2.543 0.025 -0.759
C -0.223 -0.818 -0.123
H 3.503 3.299 0.045
S 3.087 1.314 1.217
H -0.779 -0.461 2.684
H 0.997 -3.402 -0.332
C -1.656 -2.154 -1.708
H 1.399 -3.285 1.387
H -1.669 -2.681 -2.661
H -0.365 -0.529 -2.259
C 2.581 2.756 0.251
C -1.607 -0.323 0.382
H -3.448 0.460 -0.337
C 0.563 1.200 2.317
H 1.950 3.403 0.863
C 0.607 1.549 -0.796
H -1.691 -2.914 -0.925
H 2.561 1.804 -1.665
H 0.146 1.346 -1.763
H 2.087 -2.124 0.243
H -2.082 0.797 -1.376
C -0.367 -1.360 -1.552
C 1.198 -2.708 0.487
C -0.825 0.603 2.437
C 1.871 2.373 -1.037
H 0.507 -1.963 -1.795
O -1.565 0.797 1.240
H -3.197 -0.907 -2.586
C -2.870 -1.218 -1.594
H -0.116 2.126 -0.221

Structure: CO[C@@]12CCCC[C@@H]1OCC[C@@H]1SCCC[C@@H]12